# Computed proton affinities (gas phase, 298.15 K, machine-learned potential, ±2 kJ/mol)

## Cc1ccc(CSSCCC#N)cc1

ion formed               atom  proton affinity (kJ/mol)
Cc1ccc(C[SH+]SCCC#N)cc1  S     821.7
Cc1ccc(CSSCCC#[NH+])cc1  N     817.6
Cc1ccc(CS[SH+]CCC#N)cc1  S     806.4

## Cc1ccc(CSSCN(C)C)cc1

ion formed                atom  proton affinity (kJ/mol)
Cc1ccc(CSSC[NH+](C)C)cc1  N     991.6

## ClCCSSCBr

ion formed     atom  proton affinity (kJ/mol)
ClCC[SH+]SCBr  S     792.7
ClCCS[SH+]CBr  S     776.2

## Clc1ccc(CSSCOc2ccccc2)cc1

ion formed                     atom  proton affinity (kJ/mol)
Clc1ccc(CSSC[OH+]c2ccccc2)cc1  O     832.2
Clc1ccc(C[SH+]SCOc2ccccc2)cc1  S     819.3
Clc1ccc(CS[SH+]COc2ccccc2)cc1  S     814.4

## Clc1ccc(CSSCc2cccs2)cc1

ion formed                   atom  proton affinity (kJ/mol)
Clc1ccc(C[SH+]SCc2cccs2)cc1  S     832.8
Clc1ccc(CS[SH+]Cc2cccs2)cc1  S     832.6

## FC(F)(F)OCSSCc1ccccc1

ion formed                 atom  proton affinity (kJ/mol)
FC(F)(F)OCS[SH+]Cc1ccccc1  S     798.4
FC(F)(F)OC[SH+]SCc1ccccc1  S     794.0
FC(F)(F)[OH+]CSSCc1ccccc1  O     761.6

## FC(F)(F)OCSSCc1ccncc1

ion formed                 atom  proton affinity (kJ/mol)
FC(F)(F)OCSSCc1cc[nH+]cc1  N     952.3
FC(F)(F)OCS[SH+]Cc1ccncc1  S     779.6
FC(F)(F)OC[SH+]SCc1ccncc1  S     769.8
FC(F)(F)[OH+]CSSCc1ccncc1  O     741.8

## FC(F)CSSCC(F)F

ion formed          atom  proton affinity (kJ/mol)
FC(F)CS[SH+]CC(F)F  S     771.8